Computed geometry (gas phase, Å, at the energy minimum)

O=P(O)(O)Oc1ncccc1Cl, C5H5ClNO4P

17
O=P(O)(O)Oc1ncccc1Cl
O 0.85 3.10 -2.14
P 1.09 1.94 -1.33
O 1.85 2.13 0.01
O 1.87 0.75 -2.03
O -0.32 1.24 -0.92
C -0.44 0.20 -0.07
N 0.53 -0.06 0.79
C 0.38 -1.09 1.64
C -0.75 -1.89 1.66
C -1.77 -1.61 0.76
C -1.62 -0.56 -0.13
Cl -2.84 -0.17 -1.27
H 1.67 1.35 0.59
H 1.81 0.82 -2.99
H 1.20 -1.26 2.32
H -0.83 -2.70 2.36
H -2.68 -2.20 0.73

Rotational constants (GHz): 1.190, 0.555, 0.412

O[C@@H](Br)CCCc1ccccc1, C10H13BrO

25
O[C@@H](Br)CCCc1ccccc1
O -0.42 3.78 -0.24
C 0.11 2.99 0.76
Br -0.33 3.77 2.54
C -0.47 1.60 0.64
C 0.14 0.60 1.61
C -0.43 -0.81 1.42
C -0.13 -1.39 0.06
C 1.15 -1.87 -0.23
C 1.45 -2.37 -1.49
C 0.47 -2.40 -2.48
C -0.81 -1.92 -2.20
C -1.10 -1.42 -0.93
H -0.04 4.66 -0.18
H 1.19 2.99 0.77
H -0.27 1.28 -0.39
H -1.55 1.66 0.77
H -0.05 0.92 2.64
H 1.22 0.57 1.48
H -1.51 -0.79 1.58
H -0.01 -1.46 2.19
H 1.91 -1.85 0.53
H 2.44 -2.75 -1.70
H 0.70 -2.79 -3.46
H -1.57 -1.94 -2.96
H -2.09 -1.06 -0.72

Rotational constants (GHz): 1.744, 0.243, 0.230

COC(=O)[C@H]1[C@@H]2[C@@H](c3ccc(N)cc3)[C@H]12, C12H13NO2

28
COC(=O)[C@H]1[C@@H]2[C@@H](c3ccc(N)cc3)[C@H]12
C -3.44 0.16 -4.62
O -3.31 -0.04 -3.21
C -2.06 0.08 -2.74
O -1.11 0.33 -3.44
C -2.01 -0.14 -1.27
C -0.76 -0.78 -0.76
C -0.78 -0.24 0.64
C 0.50 -0.16 1.39
C 1.71 0.15 0.76
C 2.89 0.22 1.49
C 2.90 -0.01 2.86
N 4.10 0.01 3.58
C 1.69 -0.31 3.49
C 0.51 -0.39 2.76
C -0.99 0.67 -0.54
H -3.09 1.15 -4.89
H -2.85 -0.58 -5.16
H -4.50 0.04 -4.83
H -2.96 -0.37 -0.80
H 0.03 -1.27 -1.31
H -1.65 -0.48 1.25
H 1.73 0.33 -0.30
H 3.81 0.46 0.98
H 3.99 0.21 4.56
H 4.81 0.58 3.17
H 1.68 -0.50 4.56
H -0.41 -0.62 3.27
H -0.42 1.51 -0.88

Rotational constants (GHz): 2.709, 0.211, 0.199